Acidities, calculated (gas phase, 298.15 K, ±0.02 eV)

**NC(=O)c1cc(N)cc(Br)c1**

| ion formed | atom | deprotonation enthalpy (eV) |
| --- | --- | --- |
| [NH-]C(=O)c1cc(N)cc(Br)c1 | N | 15.202 |
| [NH-]c1cc(Br)cc(C(N)=O)c1 | N | 15.306 |

**CC(=O)C1=CC(c2ccccc2)C1**

| ion formed | atom | deprotonation enthalpy (eV) |
| --- | --- | --- |
| [CH2-]C(=O)C1=CC(c2ccccc2)C1 | C | 15.653 |

**COCOC(=O)CBr**

| ion formed | atom | deprotonation enthalpy (eV) |
| --- | --- | --- |
| COCOC(=O)[CH-]Br | C | 15.396 |

**CSc1cccc(O)c1**

| ion formed | atom | deprotonation enthalpy (eV) |
| --- | --- | --- |
| CSc1cccc([O-])c1 | O | 14.972 |

**C#Cc1cc(S)cc(C(C)C)c1**

| ion formed | atom | deprotonation enthalpy (eV) |
| --- | --- | --- |
| C#Cc1cc([S-])cc(C(C)C)c1 | S | 14.563 |
| [C-]#Cc1cc(S)cc(C(C)C)c1 | C | 15.966 |

**C#CC=CCC#N**

| ion formed | atom | deprotonation enthalpy (eV) |
| --- | --- | --- |
| C#CC=C[CH-]C#N | C | 14.901 |
| [C-]#CC=CCC#N | C | 15.739 |

**Nc1ccc(CC(O)O)cc1**

| ion formed | atom | deprotonation enthalpy (eV) |
| --- | --- | --- |
| [NH-]c1ccc(CC(O)O)cc1 | N | 15.589 |
| Nc1ccc(CC([O-])O)cc1 | O | 15.663 |

**O=C(Cc1ccccc1)ON=CCO**

| ion formed | atom | deprotonation enthalpy (eV) |
| --- | --- | --- |
| O=C([CH-]c1ccccc1)ON=CCO | C | 15.001 |
| O=C(Cc1ccccc1)ON=CC[O-] | O | 15.417 |